Effects of one substituent, computed (isolated molecules, 298.15 K, machine-learned potential, ±0.02 eV)

**Deprotonation enthalpy**

substituent: molecule, product, deprotonation enthalpy (eV)
formyl: NC(C=O)C(=O)OCF, N[C-](C=O)C(=O)OCF, 14.370
cyano: N#CC(N)C(=O)OCF, N#C[C-](N)C(=O)OCF, 14.418
carbamoyl: NC(=O)C(N)C(=O)OCF, NC(=O)[C-](N)C(=O)OCF, 14.716
ethynyl: C#CC(N)C(=O)OCF, C#C[C-](N)C(=O)OCF, 14.964
trifluoromethyl: NC(C(=O)OCF)C(F)(F)F, N[C-](C(=O)OCF)C(F)(F)F, 15.013
methylthio: CSC(N)C(=O)OCF, CS[C-](N)C(=O)OCF, 15.372
hydroxymethyl: NC(CO)C(=O)OCF, N[C-](CO)C(=O)OCF, 15.480
benzyl: NC(Cc1ccccc1)C(=O)OCF, N[C-](Cc1ccccc1)C(=O)OCF, 15.547
chloro: NC(Cl)C(=O)OCF, N[C-](Cl)C(=O)OCF, 15.550
cyclopropyl: NC(C(=O)OCF)C1CC1, N[C-](C(=O)OCF)C1CC1, 15.624
amino: NC(N)C(=O)OCF, N[C-](N)C(=O)OCF, 15.766
methoxy: COC(N)C(=O)OCF, CO[C-](N)C(=O)OCF, 15.801

**Hydrogenation of the C=C bond with [H][H]**

substituent: molecule, product, reaction enthalpy (eV)
methoxycarbonyl: COC(=O)C1C=CCOO1, COC(=O)C1CCCOO1, -1.342
2-furyl: C1=CC(c2ccco2)OOC1, c1coc(C2CCCOO2)c1, -1.325
propargyl: C#CCC1C=CCOO1, C#CCC1CCCOO1, -1.314
methyl: CC1C=CCOO1, CC1CCCOO1, -1.311
acetoxy: CC(=O)OC1C=CCOO1, CC(=O)OC1CCCOO1, -1.306
4-fluorophenyl: Fc1ccc(C2C=CCOO2)cc1, Fc1ccc(C2CCCOO2)cc1, -1.303
H: C1=CCOOC1, C1CCOOC1, -1.297
2-oxopropyl: CC(=O)CC1C=CCOO1, CC(=O)CC1CCCOO1, -1.290
methylsulfonyl: CS(=O)(=O)C1C=CCOO1, CS(=O)(=O)C1CCCOO1, -1.282
carboxymethyl: O=C(O)CC1C=CCOO1, O=C(O)CC1CCCOO1, -1.267
silyl: [SiH3]C1C=CCOO1, [SiH3]C1CCCOO1, -1.256
aminomethyl: NCC1C=CCOO1, NCC1CCCOO1, -1.247